Calculated enthalpies of homolysis (gas phase, 298.15 K, ±0.5 kcal/mol)

CSc1nccc(F)n1

bond	radicals formed	enthalpy of homolysis (kcal/mol)
C-F	CSc1n[c]ccn1 + [F]	126.1
C-H	CSc1nc[c]c(F)n1 + [H]	117.1
C-H	CSc1n[c]cc(F)n1 + [H]	107.9
C-H	[CH2]Sc1nccc(F)n1 + [H]	95.3
C-S	C[S] + Fc1ccn[c]n1	87.5
C-S	[CH3] + Fc1ccnc([S])n1	77.8

CSc1ncccn1

bond	radicals formed	enthalpy of homolysis (kcal/mol)
C-H	CSc1nc[c]cn1 + [H]	115.1
C-H	CSc1n[c]ccn1 + [H]	106.5
C-H	[CH2]Sc1ncccn1 + [H]	94.9
C-S	C[S] + [c]1ncccn1	86.5
C-S	[CH3] + [S]c1ncccn1	77.2

Cc1nccc(Br)n1

bond	radicals formed	enthalpy of homolysis (kcal/mol)
C-H	Cc1nc[c]c(Br)n1 + [H]	115.8
C-H	Cc1n[c]cc(Br)n1 + [H]	106.9
C-C	[CH3] + Brc1ccn[c]n1	103.7
C-H	[CH2]c1nccc(Br)n1 + [H]	92.4
C-Br	Cc1n[c]ccn1 + [Br]	76.5

Cc1nccc(S)n1

bond	radicals formed	enthalpy of homolysis (kcal/mol)
C-H	Cc1nc[c]c(S)n1 + [H]	115.0
C-H	Cc1n[c]cc(S)n1 + [H]	106.8
C-C	[CH3] + Sc1ccn[c]n1	102.9
C-H	[CH2]c1nccc(S)n1 + [H]	92.6
S-H	Cc1nccc([S])n1 + [H]	89.1
C-S	Cc1n[c]ccn1 + [SH]	84.8